# Torsional profiles, computed (isolated molecules, the rest relaxed at each angle, atoms numbered as in the SMILES, hydrogens last, ±0.1 kcal/mol)

## C[C@@H](Br)CCl

C1-C2-C4-Cl5 angle (degrees)  relative energy (kcal/mol)
-150                          5.8
-120                          9.0
-90                           5.2
-60                           1.6
-30                           3.6
0                             6.4
30                            3.4
60                            0.0
90                            1.7
120                           4.8
150                           2.9
180                           1.8

## N#Cc1ccc([C@@H]2C=N2)cc1

C5-C6-C7-C8 angle (degrees)  relative energy (kcal/mol)
-150                         0.0
-120                         0.7
-90                          2.4
-60                          3.2
-30                          2.1
0                            0.6
30                           0.0
60                           0.7
90                           2.4
120                          3.2
150                          2.1
180                          0.6